Calculated positions (Å), a relaxed molecule. Atoms in the order of the SMILES, hydrogens last

atom,x (Å),y (Å),z (Å)
C1,-1.925,-2.148,-0.179
C2,-0.823,-1.737,0.089
C3,0.502,-1.195,0.393
C4,0.710,0.213,-0.183
C5,-0.305,1.213,0.348
C6,-0.122,1.544,1.802
O7,0.775,1.123,2.492
C8,0.660,0.174,-1.692
F9,0.927,1.408,-2.200
F10,1.619,-0.663,-2.168
H11,-2.887,-2.536,-0.405
H12,0.639,-1.151,1.472
H13,1.264,-1.864,-0.006
H14,1.715,0.540,0.090
H15,-0.248,2.158,-0.199
H16,-1.327,0.846,0.213
H17,-0.876,2.231,2.225
H18,-0.300,-0.154,-2.092

Bonds of each atom but hydrogen, with their lengths:
C1: C2 1.206, H11 1.062
C2: C1 1.206, C3 1.463
C3: C2 1.463, C4 1.535, H12 1.089, H13 1.090
C4: C3 1.535, C5 1.521, C8 1.510, H14 1.092
C5: C4 1.521, C6 1.502, H15 1.093, H16 1.094
C6: C5 1.502, O7 1.207, H17 1.104
O7: C6 1.207
C8: C4 1.510, F9 1.361, F10 1.359, H18 1.090
F9: C8 1.361
F10: C8 1.359

Double bond: C6=O7
Triple bond: C1#C2

SMILES: C#CC[C@H](CC=O)C(F)F